Heats of reaction, computed (isolated molecules, 298.15 K, from a machine-learned potential, ±3 kJ/mol)

| reaction | type | reaction enthalpy (kJ/mol) | Gibbs energy of reaction (kJ/mol) |
| --- | --- | --- | --- |
| CP(C)COP(=O)(O)O + water (O) = CP(C)CO + phosphoric acid (O=P(O)(O)O) | hydrolysis of the phosphate | 16 | 11 |
| CP(C)COP(=O)(O)O + chlorine (ClCl) = CP(C)C(Cl)OP(=O)(O)O + hydrogen chloride (Cl) | chlorination of a saturated carbon | -124 | -120 |